# Isomers of C4H8O3S2 (computed, gas phase, 298.15 K, from a machine-learned potential, ±0.4 kcal/mol)

isomer                      relative enthalpy (kcal/mol)
COC(=S)CS(C)(=O)=O          0.0
CS[C@@H]1O[C@H]1S(C)(=O)=O  21.8